**Bond dissociation enthalpies, computed (gas phase, 298.15 K, machine-learned potential, ±1.9 kJ/mol)**

C#CCNC(=O)CCl

bond  radicals formed                         bond dissociation enthalpy (kJ/mol)
C-H   [C]#CCNC(=O)CCl + [H] (hydrogen atom)   559.8
C-C   [C]#C + [CH2]NC(=O)CCl                  485.3
N-H   C#CC[N]C(=O)CCl + [H] (hydrogen atom)   464.8
C-N   C#CC[NH] + O=[C]CCl                     412.0
C-H   C#CCNC(=O)[CH]Cl + [H] (hydrogen atom)  390.0
C-C   C#CCN[C]=O + [CH2]Cl                    358.9
C-N   C#C[CH2] + [NH]C(=O)CCl                 357.3
C-H   C#C[CH]NC(=O)CCl + [H] (hydrogen atom)  345.1
C-Cl  C#CCNC([CH2])=O + [Cl] (chlorine atom)  334.8

C#CCNC(=O)CF

bond  radicals formed                        bond dissociation enthalpy (kJ/mol)
C-H   [C]#CCNC(=O)CF + [H] (hydrogen atom)   559.4
C-C   [C]#C + [CH2]NC(=O)CF                  485.2
N-H   C#CC[N]C(=O)CF + [H] (hydrogen atom)   471.0
C-F   C#CCNC([CH2])=O + [F] (fluorine atom)  453.3
C-N   C#CC[NH] + O=[C]CF                     418.0
C-H   C#CCNC(=O)[CH]F + [H] (hydrogen atom)  399.6
C-C   C#CCN[C]=O + [CH2]F                    373.6
C-N   C#C[CH2] + [NH]C(=O)CF                 361.9
C-H   C#C[CH]NC(=O)CF + [H] (hydrogen atom)  345.0